**Computed geometry and vibrations of Cc1ccc([C@@H]2CC[C@H](CC#N)CC2)cc1, C15H19N (isolated molecules, Å, at the energy minimum)**

35
Cc1ccc([C@@H]2CC[C@H](CC#N)CC2)cc1 C15H19N
H -0.499 0.895 -1.650
C 0.549 2.522 0.015
C -1.189 -2.329 -1.915
C -2.138 -4.126 -0.483
H 0.229 2.938 -0.932
H -1.330 -0.989 0.588
C -0.243 0.266 -0.789
N -3.123 -4.656 -0.190
H -3.071 -1.738 -1.030
C 0.372 1.161 0.256
C -0.915 -3.428 -0.877
H 1.249 4.407 0.756
H 1.840 4.763 3.134
C 0.742 -0.799 -1.277
H 0.832 -2.443 -2.681
H -2.248 0.376 0.002
C 1.127 3.353 0.970
H -0.457 -3.019 0.023
C 2.202 3.740 3.217
C 1.547 2.850 2.198
H 1.677 1.074 3.394
H 1.063 -1.408 -0.427
H -0.219 -4.162 -1.287
H -0.088 -1.057 -3.236
C 1.366 1.489 2.443
H -2.444 -0.628 -2.234
C -2.157 -1.266 -1.393
H 2.008 3.389 4.229
C 0.122 -1.677 -2.360
H -1.645 -2.816 -2.779
H 1.642 -0.316 -1.661
C 0.790 0.659 1.490
C -1.538 -0.393 -0.305
H 3.284 3.760 3.075
H 0.663 -0.393 1.717

Vibrational wavenumbers, cm⁻¹: 22, 30, 34, 68, 73, 134, 163, 190, 220, 239, 297, 345, 360, 368, 374, 382, 413, 454, 472, 537, 538, 548, 625, 651, 733, 774, 795, 801, 827, 828, 850, 887, 912, 934, 943, 958, 964, 982, 992, 1009, 1025, 1040, 1062, 1065, 1098, 1110, 1124, 1143, 1168, 1203, 1211, 1214, 1237, 1244, 1267, 1293, 1302, 1312, 1332, 1336, 1355, 1367, 1377, 1386, 1393, 1396, 1410, 1418, 1447, 1476, 1488, 1497, 1497, 1500, 1502, 1508, 1555, 1622, 1665, 2294, 3002, 3024, 3027, 3028, 3032, 3038, 3049, 3062, 3069, 3078, 3080, 3084, 3105, 3110, 3128, 3162, 3163, 3179, 3182
Zero-point energy: 191.9 kcal/mol
Entropy at 298.15 K (vibrations below 60 cm^-1 counted as 60): 516.5 J/(mol K)
Rotational constants (GHz): 1.327, 0.228, 0.214